**Computed bonds broken and formed (gas phase, 298.15 K, bond dissociation enthalpies in kcal/mol, from a machine-learned potential, ±0.6 kcal/mol)**

C=Cc1ccc2ccc(CC)cc2n1 + water, O -> C=C(O)c1ccc2ccc(CC)cc2n1 + hydrogen, [H][H]
Broken: C-H in C=Cc1ccc2ccc(CC)cc2n1 105.3, O-H in water, O 118.6
Formed: C-O in C=C(O)c1ccc2ccc(CC)cc2n1 109.9, H-H in hydrogen, [H][H] 104.1
ΔH = 223.9 - 214.0 = 9.9 kcal/mol

C=Cc1ccc2ccc(CN)cc2n1 + chlorine, ClCl -> vinyl chloride, C=CCl + NCc1ccc2ccc(Cl)nc2c1
Broken: C-C in C=Cc1ccc2ccc(CN)cc2n1 111.2, Cl-Cl in chlorine, ClCl 57.8
Formed: C-Cl in vinyl chloride, C=CCl 94.6, C-Cl in NCc1ccc2ccc(Cl)nc2c1 92.5
ΔH = 169.0 - 187.1 = -18.1 kcal/mol